Calculated isomers (isolated molecules, 298.15 K):

**C5H6F2O2 (±0.19 kcal/mol)**

isomer                  relative enthalpy (kcal/mol)
O=C[C@@H](O)/C=C\C(F)F  1.9
O=C[C@@H](O)/C=C/C(F)F  0.0

**C12H18BrP (±0.6 kcal/mol)**

isomer                      relative enthalpy (kcal/mol)
CP(C)[C@@H](Br)CCCc1ccccc1  1.4
CP(C)CC[C@@H](Br)Cc1ccccc1  0.0

**C12H24F2NOP (±0.3 kcal/mol)**

isomer                                        relative enthalpy (kcal/mol)
CC[C@@H](C)C(F)(F)[C@H]1[C@H](OC)CCN1P(C)C    0.1
CC[C@@H](C)C(F)(F)[C@@H]1[C@@H](OC)CCN1P(C)C  0.0
CC[C@@H](C)C(F)(F)[C@@H]1[C@H](OC)CCN1P(C)C   4.3
CC[C@@H](C)C(F)(F)[C@H]1[C@@H](OC)CCN1P(C)C   4.0

**C4H4N2O2 (±0.4 kcal/mol)**

isomer            relative enthalpy (kcal/mol)
Oc1cnc(O)cn1      0.0
O=Cc1nc(O)c[nH]1  5.0
NC(=O)c1cnco1     0.1
NC(=O)c1ccon1     22.4

**C6H10F2O (±0.19 kcal/mol)**

isomer                     relative enthalpy (kcal/mol)
CC(C)[C@@H]1O[C@H]1C(F)F   0.0
CC(C)[C@@H]1O[C@@H]1C(F)F  1.2

**C10H15O2P (±0.2 kcal/mol)**

isomer                             relative enthalpy (kcal/mol)
CP(C)[C@H]1C=C[C@H](CC(=O)O)C=C1   0.2
CP(C)[C@H]1C=C[C@@H](CC(=O)O)C=C1  0.0